**Conformers of O=C(C(=O)[C@@H]1CO1)c1ccncc1 (computed, isolated molecules, atoms numbered as in the SMILES, hydrogens last, from a machine-learned potential, ±0.1 kcal/mol)**

conformer: shape, relative energy (kcal/mol)
- 1: O1-C2-C3-O4 113°; C2-C3-C5-C6 37°; O1-C2-C8-C9 3°, 0.00
- 2: O1-C2-C3-O4 -147°; C2-C3-C5-C6 -139°; O1-C2-C8-C9 10°, 1.16